Calculated vibrations (isolated molecules, harmonic):

FC(F)(F)Oc1ccccc1S[C@H]1CCS1, C10H9F3OS2

Harmonic vibrations (cm^-1): 34, 41, 55, 66, 82, 106, 134, 173, 203, 267, 294, 318, 369, 391, 429, 486, 508, 526, 551, 572, 620, 634, 638, 684, 702, 707, 743, 764, 782, 841, 862, 888, 940, 951, 971, 991, 1005, 1011, 1053, 1091, 1098, 1148, 1161, 1176, 1207, 1220, 1244, 1247, 1260, 1274, 1290, 1303, 1306, 1307, 1476, 1486, 1502, 1509, 1618, 1636, 3075, 3077, 3101, 3134, 3149, 3193, 3206, 3219, 3222
Zero-point energy: 110.5 kcal/mol
Entropy at 298.15 K (vibrations below 60 cm^-1 counted as 60): 513.7 J/(mol K)
Rotational constants (GHz): 0.684, 0.333, 0.275

FC(F)(F)Oc1cccnn1, C5H3F3N2O

Harmonic vibrations (cm^-1): 40, 86, 144, 216, 333, 353, 384, 433, 535, 538, 627, 629, 666, 728, 752, 824, 839, 949, 949, 1010, 1031, 1060, 1113, 1183, 1227, 1239, 1265, 1284, 1316, 1437, 1471, 1612, 1633, 3201, 3215, 3228
Zero-point energy: 53.7 kcal/mol
Entropy at 298.15 K (vibrations below 60 cm^-1 counted as 60): 386.1 J/(mol K)
Rotational constants (GHz): 2.929, 0.714, 0.638

FC(F)(F)Oc1ccnc(CN[C@H]2CCCC[C@@H]3CNCC[C@H]32)c1, C17H24F3N3O

Harmonic vibrations (cm^-1): 13, 17, 26, 42, 83, 88, 95, 129, 135, 162, 194, 226, 227, 247, 268, 290, 312, 320, 324, 353, 360, 405, 413, 431, 434, 440, 459, 488, 499, 524, 532, 559, 569, 626, 642, 648, 670, 714, 758, 780, 793, 804, 821, 823, 834, 841, 857, 876, 896, 898, 911, 929, 964, 981, 987, 999, 1001, 1005, 1015, 1024, 1054, 1079, 1095, 1101, 1121, 1128, 1137, 1145, 1155, 1164, 1177, 1187, 1200, 1208, 1221, 1228, 1248, 1257, 1263, 1269, 1280, 1291, 1298, 1305, 1317, 1321, 1325, 1337, 1342, 1354, 1359, 1370, 1376, 1386, 1391, 1396, 1404, 1410, 1426, 1428, 1460, 1482, 1486, 1488, 1490, 1494, 1496, 1503, 1505, 1512, 1514, 1519, 1626, 1649, 2915, 2917, 2936, 2965, 3014, 3014, 3018, 3022, 3031, 3046, 3054, 3056, 3061, 3068, 3069, 3077, 3078, 3102, 3110, 3177, 3205, 3247, 3514, 3535
Zero-point energy: 255.6 kcal/mol
Entropy at 298.15 K (vibrations below 60 cm^-1 counted as 60): 621.2 J/(mol K)
Rotational constants (GHz): 0.343, 0.125, 0.117

FC(F)(F)Oc1ccnc2cc(Cc3cnno3)ccc12, C13H8F3N3O2

Harmonic vibrations (cm^-1): 18, 22, 40, 44, 74, 113, 122, 157, 192, 226, 256, 264, 287, 323, 350, 427, 451, 470, 492, 515, 543, 568, 612, 623, 635, 641, 648, 652, 690, 705, 732, 761, 789, 798, 822, 846, 849, 851, 913, 920, 945, 978, 980, 986, 988, 1042, 1075, 1108, 1118, 1183, 1189, 1200, 1226, 1227, 1246, 1252, 1284, 1290, 1306, 1316, 1356, 1397, 1401, 1423, 1439, 1473, 1482, 1492, 1550, 1615, 1620, 1654, 1679, 3051, 3096, 3172, 3181, 3193, 3217, 3244, 3299
Zero-point energy: 125.0 kcal/mol
Entropy at 298.15 K (vibrations below 60 cm^-1 counted as 60): 546.8 J/(mol K)
Rotational constants (GHz): 0.752, 0.128, 0.119

FC(F)(F)Oc1ccnn1CNc1ncc2ccnnc2n1, C11H8F3N7O

Harmonic vibrations (cm^-1): 15, 31, 43, 53, 74, 85, 105, 146, 150, 174, 249, 264, 298, 335, 371, 401, 421, 439, 473, 484, 495, 523, 549, 569, 588, 607, 626, 647, 660, 666, 706, 747, 760, 772, 787, 808, 821, 838, 846, 894, 920, 930, 950, 965, 972, 992, 1039, 1066, 1072, 1090, 1127, 1174, 1192, 1212, 1244, 1250, 1268, 1287, 1294, 1306, 1322, 1336, 1372, 1402, 1415, 1424, 1460, 1470, 1480, 1506, 1548, 1568, 1592, 1597, 1627, 1666, 3112, 3152, 3181, 3187, 3216, 3256, 3295, 3629
Zero-point energy: 129.6 kcal/mol
Entropy at 298.15 K (vibrations below 60 cm^-1 counted as 60): 559.0 J/(mol K)
Rotational constants (GHz): 0.431, 0.250, 0.179